## Conformers, calculated (gas phase, atoms numbered as in the SMILES, hydrogens last, ±0.4 kJ/mol)

### CN(CS[C@H]1CC[C@@]2(C(=O)O)CCCC[C@H]2C1)CS(N)(=O)=O

conformer: shape | energy above the lowest (kJ/mol)
1: C1-N2-C3-S4 71°; N2-C3-S4-C5 110°; C3-S4-C5-C6 132°; C7-C8-C9-O10 -101°; C8-C9-O11-H33 -176°; S4 on C5 equatorial; C9 on C8 equatorial; C12 on C8 axial; C15 on C16 equatorial; C7 on C8 equatorial; C9 on C8 axial; C17 on C16 axial | 0.00
2: C1-N2-C3-S4 -68°; N2-C3-S4-C5 -64°; C3-S4-C5-C6 88°; C7-C8-C9-O10 -98°; C8-C9-O11-H33 -176°; S4 on C5 equatorial; C9 on C8 equatorial; C12 on C8 axial; C15 on C16 equatorial; C7 on C8 equatorial; C9 on C8 axial; C17 on C16 axial | 2.11
3: C1-N2-C3-S4 73°; N2-C3-S4-C5 63°; C3-S4-C5-C6 77°; C7-C8-C9-O10 24°; C8-C9-O11-H33 -176°; S4 on C5 axial; C9 on C8 axial; C12 on C8 equatorial; C15 on C16 axial; C7 on C8 axial; C9 on C8 equatorial; C17 on C16 equatorial | 6.23
4: C1-N2-C3-S4 72°; N2-C3-S4-C5 64°; C3-S4-C5-C6 79°; C7-C8-C9-O10 24°; C8-C9-O11-H33 -176°; S4 on C5 axial; C9 on C8 axial; C12 on C8 equatorial; C15 on C16 axial; C7 on C8 axial; C9 on C8 equatorial; C17 on C16 equatorial | 7.67

### CN(CS[C@H]1CC[C@@]2(C(=O)O)CCCC[C@@H]2C1)CS(N)(=O)=O

1: C1-N2-C3-S4 -69°; N2-C3-S4-C5 -107°; C3-S4-C5-C6 158°; C7-C8-C9-O10 -120°; C8-C9-O11-H33 180°; S4 on C5 axial; C9 on C8 axial; C12 on C8 equatorial; C15 on C16 equatorial; C7 on C8 equatorial; C9 on C8 axial; C17 on C16 equatorial | 0.00
2: C1-N2-C3-S4 -66°; N2-C3-S4-C5 95°; C3-S4-C5-C6 79°; C7-C8-C9-O10 -120°; C8-C9-O11-H33 180°; S4 on C5 axial; C9 on C8 axial; C12 on C8 equatorial; C15 on C16 equatorial; C7 on C8 equatorial; C9 on C8 axial; C17 on C16 equatorial | 7.82
3: C1-N2-C3-S4 72°; N2-C3-S4-C5 61°; C3-S4-C5-C6 73°; C7-C8-C9-O10 58°; C8-C9-O11-H33 -180°; S4 on C5 axial; C9 on C8 axial; C12 on C8 equatorial; C15 on C16 equatorial; C7 on C8 equatorial; C9 on C8 axial; C17 on C16 equatorial | 9.22
4: C1-N2-C3-S4 -68°; N2-C3-S4-C5 -74°; C3-S4-C5-C6 79°; C7-C8-C9-O10 61°; C8-C9-O11-H33 180°; S4 on C5 axial; C9 on C8 axial; C12 on C8 equatorial; C15 on C16 equatorial; C7 on C8 equatorial; C9 on C8 axial; C17 on C16 equatorial | 14.45
5: C1-N2-C3-S4 -59°; N2-C3-S4-C5 174°; C3-S4-C5-C6 73°; C7-C8-C9-O10 50°; C8-C9-O11-H33 -179°; S4 on C5 axial; C9 on C8 axial; C12 on C8 equatorial; C15 on C16 equatorial; C7 on C8 equatorial; C9 on C8 axial; C17 on C16 equatorial | 14.71

### C#C[C@H]1CCC[C@](C#N)(S[C@@H]2CCOC2)[C@](NO)(OC)S1

1: C6-C7-S10-C11 91°; C7-S10-C11-C12 -70°; C7-C16-N17-O18 180°; C16-N17-O18-H38 -117°; C7-C16-O19-C20 175° | 0.00
2: C6-C7-S10-C11 -46°; C7-S10-C11-C12 -161°; C7-C16-N17-O18 179°; C16-N17-O18-H38 -117°; C7-C16-O19-C20 176° | 6.63
3: C6-C7-S10-C11 100°; C7-S10-C11-C12 -72°; C7-C16-N17-O18 -25°; C16-N17-O18-H38 -93°; C7-C16-O19-C20 175° | 15.47
4: C6-C7-S10-C11 165°; C7-S10-C11-C12 -150°; C7-C16-N17-O18 -72°; C16-N17-O18-H38 117°; C7-C16-O19-C20 169° | 16.43
5: C6-C7-S10-C11 143°; C7-S10-C11-C12 -88°; C7-C16-N17-O18 -178°; C16-N17-O18-H38 -101°; C7-C16-O19-C20 103° | 19.64

### NC(=O)[C@H]1CC[C@H](B(O)O)[C@H](CO)[C@H]1S(=O)(=O)Nc1nnco1

1: H24-N1-C2-O3 12°; N1-C2-C4-C5 121°; C6-C7-B8-O9 -58°; C7-B8-O9-H32 179°; C7-B8-O10-H33 9°; C2 on C4 axial; B8 on C7 axial; C12 on C11 equatorial; S15 on C14 equatorial; hydrogen bond O13-H···O17 2.21 Å | 0.00
2: H24-N1-C2-O3 -179°; N1-C2-C4-C5 -35°; C6-C7-B8-O9 120°; C7-B8-O9-H32 177°; C7-B8-O10-H33 180°; C2 on C4 axial; B8 on C7 axial; C12 on C11 equatorial; S15 on C14 equatorial; hydrogen bond O13-H···O16 2.07 Å; hydrogen bond N18-H···O3 1.82 Å | 4.26
3: H24-N1-C2-O3 -154°; N1-C2-C4-C5 -174°; C6-C7-B8-O9 168°; C7-B8-O9-H32 -179°; C7-B8-O10-H33 -6°; C2 on C4 equatorial; B8 on C7 equatorial; C12 on C11 axial; S15 on C14 axial; hydrogen bond N1-H···N20 2.22 Å | 18.58
4: H24-N1-C2-O3 16°; N1-C2-C4-C5 -8°; C6-C7-B8-O9 169°; C7-B8-O9-H32 -178°; C7-B8-O10-H33 -9°; C2 on C4 equatorial; B8 on C7 equatorial; C12 on C11 axial; S15 on C14 axial | 37.00
5: H24-N1-C2-O3 -14°; N1-C2-C4-C5 148°; C6-C7-B8-O9 -159°; C7-B8-O9-H32 -175°; C7-B8-O10-H33 176°; hydrogen bond N1-H···O17 2.15 Å | 38.43

### NC(=O)[C@H]1CC[C@@H](B(O)O)[C@H](CO)[C@H]1S(=O)(=O)Nc1nnco1

1: H24-N1-C2-O3 -162°; N1-C2-C4-C5 130°; C6-C7-B8-O9 70°; C7-B8-O9-H32 -3°; C7-B8-O10-H33 174°; C2 on C4 axial; B8 on C7 equatorial; C12 on C11 equatorial; S15 on C14 equatorial | 0.00
2: H24-N1-C2-O3 170°; N1-C2-C4-C5 116°; C6-C7-B8-O9 -102°; C7-B8-O9-H32 175°; C7-B8-O10-H33 1°; C2 on C4 axial; B8 on C7 equatorial; C12 on C11 equatorial; S15 on C14 equatorial | 0.02
3: H24-N1-C2-O3 11°; N1-C2-C4-C5 117°; C6-C7-B8-O9 64°; C7-B8-O9-H32 11°; C7-B8-O10-H33 174°; C2 on C4 axial; B8 on C7 equatorial; C12 on C11 equatorial; S15 on C14 equatorial | 2.40
4: H24-N1-C2-O3 -11°; N1-C2-C4-C5 135°; C6-C7-B8-O9 87°; C7-B8-O9-H32 -176°; C7-B8-O10-H33 -6°; C2 on C4 axial; B8 on C7 equatorial; C12 on C11 equatorial; S15 on C14 equatorial; hydrogen bond N1-H···O17 2.28 Å | 6.08
5: H24-N1-C2-O3 -159°; N1-C2-C4-C5 93°; C6-C7-B8-O9 -108°; C7-B8-O9-H32 174°; C7-B8-O10-H33 178°; C2 on C4 axial; B8 on C7 equatorial; C12 on C11 equatorial; S15 on C14 equatorial | 21.97

### NC(=O)[C@H]1CC[C@@H](B(O)O)[C@H](CO)[C@@H]1S(=O)(=O)Nc1nnco1

1: H24-N1-C2-O3 -5°; N1-C2-C4-C5 158°; C6-C7-B8-O9 -75°; C7-B8-O9-H32 176°; C7-B8-O10-H33 -175°; hydrogen bond N1-H···O16 2.20 Å; hydrogen bond N18-H···O13 1.79 Å | 0.00
2: H24-N1-C2-O3 171°; N1-C2-C4-C5 175°; C6-C7-B8-O9 -87°; C7-B8-O9-H32 175°; C7-B8-O10-H33 -174°; C2 on C4 axial; B8 on C7 equatorial; C12 on C11 equatorial; S15 on C14 axial; hydrogen bond N1-H···N20 2.16 Å | 0.46
3: H24-N1-C2-O3 -5°; N1-C2-C4-C5 44°; C6-C7-B8-O9 64°; C7-B8-O9-H32 -175°; C7-B8-O10-H33 179°; C2 on C4 axial; B8 on C7 equatorial; C12 on C11 equatorial; S15 on C14 axial | 1.56
4: H24-N1-C2-O3 -6°; N1-C2-C4-C5 157°; C6-C7-B8-O9 -88°; C7-B8-O9-H32 175°; C7-B8-O10-H33 -175°; hydrogen bond N1-H···O17 2.27 Å | 22.28
5: H24-N1-C2-O3 -4°; N1-C2-C4-C5 82°; C6-C7-B8-O9 77°; C7-B8-O9-H32 2°; C7-B8-O10-H33 -10° | 22.66